Conformers of C#C/C=C/CCO (calculated, isolated molecules, atoms numbered as in the SMILES, hydrogens last, ±0.4 kJ/mol)

conformer: shape | energy above the lowest (kJ/mol)
1: C3-C4-C5-C6 -108°; C4-C5-C6-O7 64°; C5-C6-O7-H15 -54° | 0.0
2: C3-C4-C5-C6 -122°; C4-C5-C6-O7 -64°; C5-C6-O7-H15 175° | 4.4
3: C3-C4-C5-C6 117°; C4-C5-C6-O7 177°; C5-C6-O7-H15 179° | 5.1
4: C3-C4-C5-C6 -112°; C4-C5-C6-O7 -62°; C5-C6-O7-H15 75° | 5.5
5: C3-C4-C5-C6 -117°; C4-C5-C6-O7 -175°; C5-C6-O7-H15 -66° | 5.7